Reaction enthalpies from bond strengths (computed, gas phase, 298.15 K, bond dissociation enthalpies in kcal/mol, from a machine-learned potential, ±0.5 kcal/mol):

CC(C)(CN)CS + chlorine (ClCl) -> CC(C)(Cl)CN + SCCl: ΔH -22.4 kcal/mol
  broken: C-C in CC(C)(CN)CS 82.4, Cl-Cl in chlorine (ClCl) 57.8
  formed: C-Cl in CC(C)(Cl)CN 86.6, C-Cl in SCCl 76.0